# Bond dissociation enthalpy by substituent, computed (gas phase, 298.15 K, machine-learned potential, ±0.5 kcal/mol)

substituent	molecule	product	bond dissociation enthalpy (kcal/mol)
isopropyl	CC(=O)OCC(N)CC(C)C	CC(=O)OC[CH]N + [CH2]C(C)C	80.2
nitro	CC(=O)OCC(N)C[N+](=O)[O-]	CC(=O)OC[CH]N + [CH2][N+](=O)[O-]	80.6
aminomethyl	CC(=O)OCC(N)CCN	CC(=O)OC[CH]N + [CH2]CN	80.9
fluoro	CC(=O)OCC(N)CF	CC(=O)OC[CH]N + [CH2]F	82.5
methylsulfonyl	CC(=O)OCC(N)CS(C)(=O)=O	CC(=O)OC[CH]N + [CH2]S(C)(=O)=O	84.1

substituent	molecule	product	bond dissociation enthalpy (kcal/mol)
acetoxy	CC(=O)OCCCCCC#N	CC(=O)OCCC[CH]CC#N + [H]	99.0
aminomethyl	N#CCCCCCCN	N#CC[CH]CCCCN + [H]	99.6
chloro	N#CCCCCCCl	N#CC[CH]CCCCl + [H]	100.0
cyclopropyl	N#CCCCCCC1CC1	N#CC[CH]CCCC1CC1 + [H]	100.3
tert-butyl	CC(C)(C)CCCCCC#N	CC(C)(C)CCC[CH]CC#N + [H]	100.5